Reaction thermochemistry (computed, isolated molecules, 298.15 K, machine-learned potential, ±0.9 kcal/mol)

reaction: type | reaction enthalpy (kcal/mol) | Gibbs energy of reaction (kcal/mol)
CC(=O)CNC(=O)CCc1ccccc1 + O[N+](=O)[O-] -> CC(=O)CNC(=O)CCc1ccccc1[N+](=O)[O-] + O: nitration of the aromatic ring with nitric acid | -29.5 | -27.0
CC(=O)CNC(=O)CCc1ccccc1 + CN -> CN=C(C)CNC(=O)CCc1ccccc1 + O: imine formation with methylamine | -1.5 | -0.1